Bonds broken and formed (computed, isolated molecules, 298.15 K, bond dissociation enthalpies in kJ/mol, ±2 kJ/mol)

O=C(OCC(F)(F)F)C(O)O + F → O=C(OCC(F)(F)F)C(O)F + O; broken C-O in O=C(OCC(F)(F)F)C(O)O 351.8, F-H in F 570.3; formed C-F in O=C(OCC(F)(F)F)C(O)F 423.4, O-H in O 496.4; ΔH 922.1 - 919.8 = 2.3 kJ/mol

O=C(OCC1CC1)C(O)C1CC1 + Br → BrC1CC1 + COC(=O)C(O)C1CC1; broken C-C in O=C(OCC1CC1)C(O)C1CC1 417.4, Br-H in Br 364.7; formed C-Br in BrC1CC1 324.3, C-H in COC(=O)C(O)C1CC1 418.2; ΔH 782.1 - 742.5 = 39.6 kJ/mol

O=C(OCC1CC1)C(O)F + [H][H] → O=C(CF)OCC1CC1 + O; broken C-O in O=C(OCC1CC1)C(O)F 409.8, H-H in [H][H] 435.4; formed C-H in O=C(CF)OCC1CC1 391.5, O-H in O 496.4; ΔH 845.2 - 887.9 = -42.7 kJ/mol